**Calculated geometry of COCOC(=O)c1cccc(OC(C)=O)c1, C11H12O5 (isolated molecules, Å, at the energy minimum)**

28
COCOC(=O)c1cccc(OC(C)=O)c1
H -1.57 0.96 0.42
C -0.20 -1.87 1.69
C 0.35 0.16 -0.13
H 1.74 0.54 -5.47
H 1.61 3.11 -2.40
H -3.76 -0.59 5.05
C 0.58 1.27 -1.09
H -4.19 -1.76 3.78
H 2.20 -0.86 -0.48
C -2.35 -0.76 3.48
C -0.85 0.17 0.58
C 2.06 2.16 -2.69
H 3.25 0.85 -4.59
O 1.79 1.17 -1.69
H -0.42 -2.65 2.41
C -1.11 -0.85 1.48
H -4.36 -0.04 3.46
O -0.20 2.16 -1.29
C -3.76 -0.78 3.98
O -2.34 -0.85 2.12
C 1.28 -0.86 0.07
H 2.01 -0.21 -3.88
O 1.54 1.81 -3.91
O -1.36 -0.67 4.14
H 1.72 -2.66 1.15
C 1.00 -1.87 0.99
H 3.15 2.22 -2.71
C 2.18 0.68 -4.48

Rotational constants (GHz): 1.493, 0.211, 0.196